## Conformers, computed (gas phase, atoms numbered as in the SMILES, hydrogens last, machine-learned potential, ±0.004 eV)

### C#C[C@@H]1C[C@H](C=O)[C@@H]1N(C)c1cccc2c1COCC2

conformer,shape,relative energy (eV)
1,C4-C5-C6-O7 20°; C5-C8-N9-C10 -171°; C8-N9-C11-C12 29°,0.000
2,C4-C5-C6-O7 130°; C5-C8-N9-C10 -176°; C8-N9-C11-C12 38°,0.007
3,C4-C5-C6-O7 124°; C5-C8-N9-C10 -178°; C8-N9-C11-C12 33°,0.089
4,C4-C5-C6-O7 8°; C5-C8-N9-C10 -62°; C8-N9-C11-C12 99°,0.140
5,C4-C5-C6-O7 -8°; C5-C8-N9-C10 79°; C8-N9-C11-C12 -43°,0.161

### C#C[C@@H]1C[C@H](C=O)[C@H]1N(C)c1cccc2c1COCC2

conformer,shape,relative energy (eV)
1,C4-C5-C6-O7 -24°; C5-C8-N9-C10 174°; C8-N9-C11-C12 -45°,0.000
2,C4-C5-C6-O7 -7°; C5-C8-N9-C10 174°; C8-N9-C11-C12 -59°,0.004
3,C4-C5-C6-O7 127°; C5-C8-N9-C10 -176°; C8-N9-C11-C12 82°,0.016
4,C4-C5-C6-O7 -109°; C5-C8-N9-C10 -69°; C8-N9-C11-C12 32°,0.032
5,C4-C5-C6-O7 138°; C5-C8-N9-C10 44°; C8-N9-C11-C12 91°,0.042

### C#C[C@@H]1C[C@@H](CC(=O)c2ccncn2)[C@@H](N)CC[C@H]1OC(F)(F)F

conformer,shape,relative energy (eV)
1,C4-C5-C6-C7 175°; C5-C6-C7-O8 37°; C6-C7-C9-C10 174°; C5-C15-N16-H36 69°; C18-C19-O20-C21 -126°,0.000
2,C4-C5-C6-C7 61°; C5-C6-C7-O8 -51°; C6-C7-C9-C10 -176°; C5-C15-N16-H36 74°; C18-C19-O20-C21 -126°,0.017
3,C4-C5-C6-C7 59°; C5-C6-C7-O8 -77°; C6-C7-C9-C10 179°; C5-C15-N16-H36 -160°; C18-C19-O20-C21 -98°,0.063
4,C4-C5-C6-C7 -170°; C5-C6-C7-O8 62°; C6-C7-C9-C10 -171°; C5-C15-N16-H36 64°; C18-C19-O20-C21 -164°; hydrogen bond N16-H···N14 2.25 Å,0.081
5,C4-C5-C6-C7 -69°; C5-C6-C7-O8 105°; C6-C7-C9-C10 168°; C5-C15-N16-H36 -174°; C18-C19-O20-C21 -135°,0.084